Electron affinities of radicals (calculated, gas phase, 298.15 K, ±0.6 kcal/mol)

| radical | anion | electron affinity (kcal/mol) |
| --- | --- | --- |
| CC(=O)NC([NH])Cc1ccc(C#N)cc1 | CC(=O)NC([NH-])Cc1ccc(C#N)cc1 | 46.7 |
| [CH2]C(=O)NC(N)Cc1ccc(C#N)cc1 | [CH2-]C(=O)NC(N)Cc1ccc(C#N)cc1 | 46.7 |
| [CH2]C(=O)OOCCC=C | C=CCCOOC([CH2-])=O | 48.5 |
| CC(=O)[N]C(N)Cc1ccc(C#N)cc1 | CC(=O)[N-]C(N)Cc1ccc(C#N)cc1 | 75.3 |